Geometry (calculated, gas phase, Å, at the energy minimum)

C#CC/C(CC(F)(F)F)=N\O, C6H6F3NO

17
C#CC/C(CC(F)(F)F)=N\O
C 2.262 -1.289 1.513
C 1.114 -0.944 1.394
C -0.278 -0.532 1.227
C -0.652 -0.335 -0.223
C 0.303 0.304 -1.186
C 0.445 1.791 -0.969
F -0.716 2.432 -1.125
F 0.893 2.082 0.260
F 1.312 2.314 -1.842
N -1.776 -0.675 -0.727
O -2.631 -1.248 0.219
H 3.272 -1.591 1.634
H -0.443 0.405 1.762
H -0.942 -1.273 1.662
H -0.060 0.158 -2.200
H 1.296 -0.131 -1.087
H -3.399 -1.469 -0.312

Rotational constants (GHz): 1.303, 0.890, 0.610

C1=C([C@@H]2CO2)C[C@H]1c1ccccc1, C12H12O

25
C1=C([C@@H]2CO2)C[C@H]1c1ccccc1
C 0.737 1.347 -0.677
C 1.276 0.366 -1.416
C 2.592 0.154 -2.022
C 2.747 -0.683 -3.215
O 3.111 -1.184 -1.933
C 0.024 -0.484 -1.412
C -0.620 0.676 -0.565
C -1.106 0.321 0.809
C -0.239 -0.245 1.747
C -0.691 -0.587 3.015
C -2.020 -0.368 3.367
C -2.891 0.194 2.442
C -2.434 0.536 1.173
H 1.113 2.283 -0.288
H 3.332 0.925 -1.841
H 3.573 -0.495 -3.889
H 1.868 -1.142 -3.651
H 0.106 -1.425 -0.872
H -0.445 -0.656 -2.382
H -1.409 1.195 -1.112
H 0.796 -0.414 1.478
H -0.007 -1.022 3.729
H -2.372 -0.634 4.354
H -3.925 0.367 2.707
H -3.115 0.976 0.455

Rotational constants (GHz): 2.435, 0.377, 0.351

CCCC(OC)(OC)c1ccc(C)cc1, C13H20O2

35
CCCC(OC)(OC)c1ccc(C)cc1
C 1.637 -2.342 -2.605
C 0.621 -1.511 -1.834
C 1.124 -0.096 -1.595
C 0.124 0.800 -0.869
O -1.113 0.881 -1.541
C -1.035 1.324 -2.884
O 0.751 2.065 -0.816
C -0.013 3.074 -0.173
C -0.175 0.274 0.523
C 0.834 0.313 1.485
C 0.613 -0.186 2.762
C -0.620 -0.738 3.114
C -0.865 -1.252 4.504
C -1.621 -0.775 2.146
C -1.406 -0.275 0.865
H 1.279 -3.358 -2.768
H 1.845 -1.899 -3.579
H 2.581 -2.404 -2.062
H -0.323 -1.476 -2.380
H 0.404 -1.985 -0.876
H 2.036 -0.117 -0.997
H 1.387 0.383 -2.540
H -0.425 2.223 -2.971
H -2.054 1.546 -3.189
H -0.630 0.551 -3.540
H -0.184 2.834 0.877
H 0.571 3.987 -0.247
H -0.976 3.214 -0.665
H 1.792 0.747 1.233
H 1.408 -0.148 3.496
H -1.213 -0.451 5.157
H -1.624 -2.032 4.505
H 0.046 -1.659 4.939
H -2.584 -1.202 2.395
H -2.192 -0.310 0.127

Rotational constants (GHz): 0.848, 0.406, 0.341

C/C=C(\CN)c1nnnc(C(C)C)c1C(=O)OC, C12H18N4O2

36
C/C=C(\CN)c1nnnc(C(C)C)c1C(=O)OC
C 1.337 -3.770 0.157
C 0.678 -2.433 0.240
C 1.027 -1.437 1.066
C 2.146 -1.534 2.073
N 1.693 -2.250 3.268
C 0.211 -0.210 1.121
N -0.022 0.256 2.360
N -0.791 1.308 2.549
N -1.359 1.937 1.540
C -1.129 1.547 0.278
C -1.811 2.358 -0.793
C -3.290 1.972 -0.842
C -1.637 3.854 -0.552
C -0.314 0.454 0.015
C -0.022 0.034 -1.388
O -0.842 -0.421 -2.145
O 1.257 0.251 -1.699
C 1.631 -0.188 -3.013
H 1.696 -3.959 -0.856
H 0.612 -4.551 0.389
H 2.163 -3.867 0.854
H -0.187 -2.294 -0.402
H 2.508 -0.524 2.286
H 2.975 -2.089 1.635
H 0.950 -1.710 3.694
H 2.446 -2.288 3.944
H -1.359 2.099 -1.751
H -3.410 0.913 -1.068
H -3.761 2.183 0.117
H -3.798 2.549 -1.613
H -2.087 4.142 0.395
H -2.121 4.411 -1.353
H -0.584 4.133 -0.528
H 1.052 0.339 -3.766
H 2.685 0.041 -3.104
H 1.457 -1.257 -3.109

Rotational constants (GHz): 0.581, 0.331, 0.243

C#CC/N=C/C=C, C6H7N

14
C#CC/N=C/C=C
C -2.602 -0.954 -2.316
C -1.559 -1.147 -1.748
C -0.283 -1.364 -1.064
N -0.293 -0.745 0.255
C 0.565 0.177 0.446
C 0.655 0.872 1.723
C 1.555 1.836 1.939
H -3.526 -0.786 -2.811
H -0.134 -2.436 -0.931
H 0.532 -0.986 -1.693
H 1.267 0.488 -0.337
H -0.047 0.567 2.486
H 1.618 2.349 2.887
H 2.251 2.131 1.165

Rotational constants (GHz): 10.381, 1.048, 1.010

CC(=O)Cc1ccnc(CC(=O)O)n1, C9H10N2O3

24
CC(=O)Cc1ccnc(CC(=O)O)n1
C -2.147 0.492 -1.682
C -1.120 1.534 -2.021
O -1.391 2.701 -2.186
C 0.330 1.059 -2.122
C 0.863 0.828 -0.739
C 1.415 1.862 0.013
C 1.813 1.557 1.302
N 1.661 0.339 1.832
C 1.113 -0.575 1.034
C 0.873 -1.935 1.611
C -0.598 -2.181 1.840
O -1.490 -1.404 1.630
O -0.805 -3.418 2.332
N 0.724 -0.398 -0.231
H -2.191 -0.244 -2.485
H -3.118 0.960 -1.555
H -1.857 -0.042 -0.776
H 0.378 0.121 -2.673
H 0.895 1.835 -2.633
H 1.520 2.856 -0.393
H 2.263 2.305 1.940
H 1.391 -2.041 2.561
H 1.235 -2.709 0.934
H -1.757 -3.502 2.464

Rotational constants (GHz): 1.053, 0.472, 0.362